## Computed vibrations (isolated molecules, harmonic)

### O/C(=C/C1CC1)Cc1ccc(Cl)cc1, C12H13ClO

Harmonic vibrations (cm^-1): 13, 34, 55, 75, 134, 154, 159, 238, 303, 328, 363, 382, 388, 415, 428, 466, 500, 562, 584, 643, 688, 739, 787, 800, 816, 832, 840, 852, 863, 894, 928, 957, 969, 982, 1031, 1037, 1054, 1081, 1117, 1119, 1137, 1154, 1161, 1197, 1207, 1222, 1228, 1238, 1270, 1312, 1328, 1343, 1390, 1438, 1446, 1471, 1483, 1513, 1530, 1622, 1646, 1726, 3060, 3119, 3134, 3137, 3142, 3148, 3176, 3192, 3210, 3212, 3229, 3242, 3819
Zero-point energy: 137.9 kcal/mol
Entropy at 298.15 K (vibrations below 60 cm^-1 counted as 60): 484.0 J/(mol K)
Rotational constants (GHz): 1.288, 0.271, 0.240

### O/C(=C/C1CC1)Cc1cccs1, C10H12OS

Harmonic vibrations (cm^-1): 31, 33, 66, 97, 144, 157, 268, 281, 330, 380, 402, 462, 486, 513, 562, 581, 649, 713, 725, 767, 785, 811, 835, 842, 860, 870, 883, 916, 931, 958, 1028, 1055, 1058, 1081, 1097, 1136, 1142, 1157, 1206, 1209, 1230, 1239, 1269, 1292, 1317, 1378, 1396, 1427, 1470, 1476, 1483, 1512, 1576, 1746, 3042, 3125, 3134, 3139, 3147, 3163, 3203, 3225, 3227, 3241, 3256, 3772
Zero-point energy: 122.9 kcal/mol
Entropy at 298.15 K (vibrations below 60 cm^-1 counted as 60): 451.6 J/(mol K)
Rotational constants (GHz): 1.631, 0.486, 0.416

### O/C(=C/C1CCC1)CCc1ccccc1, C14H18O

Harmonic vibrations (cm^-1): 30, 39, 53, 61, 95, 121, 144, 185, 245, 320, 345, 355, 396, 410, 432, 452, 481, 499, 555, 628, 637, 652, 710, 758, 780, 785, 788, 834, 839, 859, 915, 919, 935, 946, 958, 966, 986, 998, 1003, 1019, 1036, 1036, 1050, 1096, 1108, 1144, 1172, 1184, 1198, 1202, 1218, 1226, 1235, 1243, 1248, 1254, 1269, 1278, 1284, 1328, 1342, 1354, 1368, 1381, 1456, 1481, 1487, 1488, 1491, 1499, 1516, 1533, 1632, 1653, 1736, 3048, 3050, 3052, 3056, 3065, 3076, 3098, 3099, 3111, 3120, 3122, 3132, 3162, 3172, 3184, 3194, 3205, 3825
Zero-point energy: 180.3 kcal/mol
Entropy at 298.15 K (vibrations below 60 cm^-1 counted as 60): 499.4 J/(mol K)
Rotational constants (GHz): 0.669, 0.551, 0.370